Computed bond lengths and angles of C#Cc1nc(/N=C(\OCBr)c2nc(CNN)c3[nH]cnc3n2)n[nH]1 (isolated molecules, atoms numbered as in the SMILES, hydrogens last)

bond,length (Å)
C1#C2,1.205
C2-C3,1.420
C3:N4,1.323
N4:C5,1.361
C5-N6,1.393
N6=C7,1.265
C7-O8,1.357
O8-C9,1.396
C9-Br10,1.952
C7-C11,1.495
C11:N12,1.344
N12:C13,1.327
C13-C14,1.500
C14-N15,1.459
N15-N16,1.428
C13:C17,1.389
C17:N18,1.371
N18:C19,1.365
C19:N20,1.311
N20:C21,1.376
C21:N22,1.335
C5:N23,1.325
N23:N24,1.349
N24:C3,1.346
N22:C11,1.329
C21:C17,1.402

angle,value (degrees)
C1-C2-C3,178.4
C2-C3-N4,127.2
C2-C3-N24,122.9
N4-C3-N24,109.9
C3-N4-C5,102.4
N4-C5-N6,123.6
N4-C5-N23,115.4
N6-C5-N23,120.8
C5-N6-C7,119.2
N6-C7-O8,121.2
N6-C7-C11,118.6
O8-C7-C11,120.0
C7-O8-C9,121.2
O8-C9-Br10,112.3